Computed interaction energies (gas phase, molecules kept rigid in the shapes that they have in contact, zero with the same shapes far apart, from a machine-learned potential, ±0.4 kJ/mol):

C=CCCF and NC=O, F···H

| distance (Å) | energy (kJ/mol) |
| --- | --- |
| 1.59 | -11.6 |
| 1.79 | -27.9 |
| 1.99 | -31.4 |
| 2.19 | -29.5 |
| 2.39 | -25.8 |
| 2.69 | -20.0 |
| 2.99 | -15.2 |
| 3.49 | -9.7 |
| 3.99 | -6.4 |
| 4.99 | -3.1 |
| 5.99 | -1.7 |
| 7.99 | -0.7 |

C=C[C@@H](Cl)CO and C#C, C···C

| distance (Å) | energy (kJ/mol) |
| --- | --- |
| 2.96 | -6.9 |
| 3.16 | -15.2 |
| 3.36 | -17.0 |
| 3.56 | -16.1 |
| 3.76 | -14.0 |
| 4.06 | -10.7 |
| 4.36 | -7.9 |
| 4.86 | -4.8 |
| 5.36 | -3.0 |
| 6.36 | -1.3 |
| 7.36 | -0.6 |
| 9.36 | -0.2 |